Calculated heats of reaction (gas phase, 298.15 K, ±0.6 kcal/mol):

reaction	ΔH (kcal/mol)
CSCCCC(C)C + chlorine, ClCl -> CC(C)CCCSCCl + hydrogen chloride, Cl	-28.0
CSCCCC(C)C + hydrogen peroxide, OO -> CC(C)CCCS(C)=O + water, O	-53.0
CSCCCC(C)C + methane, C -> CCCC(C)C + dimethyl sulfide, CSC	3.3
CSCCCC(C)C + chlorine, ClCl -> CSC(Cl)CCC(C)C + hydrogen chloride, Cl	-30.9
CSCCCC1CC1 + hydrogen, [H][H] -> CCCCCCSC	-35.8
CSCCCC1CC1 + hydrogen, [H][H] -> CSCCCC(C)C	-37.2
CSCCCC1CC1 + methane, C -> methylcyclopropane, CC1CC1 + CCCSC	3.2
CSCCCC1CC1 + chlorine, ClCl -> CSCCCC1(Cl)CC1 + hydrogen chloride, Cl	-31.4
CSCCCC1CCC1 + chlorine, ClCl -> ClCSCCCC1CCC1 + hydrogen chloride, Cl	-28.0
CSCCCC1CCC1 + hydrogen, [H][H] -> CCCCCCCSC	-33.0
CSCCCC1CCC1 + hydrogen peroxide, OO -> CS(=O)CCCC1CCC1 + water, O	-52.9
CSCCCC1CCC1 + methane, C -> CCCC1CCC1 + dimethyl sulfide, CSC	3.4
CSCCCC=O + methane, C -> acetaldehyde, CC=O + CCCSC	3.3
CSCCCC=O + chlorine, ClCl -> CSC(Cl)CCC=O + hydrogen chloride, Cl	-30.5
CSCCCC=O + hydrogen, [H][H] -> CSCCCCO	-15.7
CSCCCC=O + hydrogen peroxide, OO -> CS(=O)CCCC=O + water, O	-52.9
CSCCCC=[N+]=[N-] + chlorine, ClCl -> CSCC(Cl)CC=[N+]=[N-] + hydrogen chloride, Cl	-31.1
CSCCCC=[N+]=[N-] + chlorine, ClCl -> CSC(Cl)CCC=[N+]=[N-] + hydrogen chloride, Cl	-30.2
CSCCCC=[N+]=[N-] + methane, C -> diazomethane, C=[N+]=[N-] + CCCCSC	3.4
CSCCCC=[N+]=[N-] + methane, C -> CCCC=[N+]=[N-] + dimethyl sulfide, CSC	3.7
CSCCCCC(=O)O + hydrogen peroxide, OO -> CS(=O)CCCCC(=O)O + water, O	-52.3
CSCCCCC(=O)O + methanol, CO -> COC(=O)CCCCSC + water, O	-5.5
CSCCCCC(=O)O + methylamine, CN -> CNC(=O)CCCCSC + water, O	-6.1
CSCCCCC(=O)O + methane, C -> CCCC(=O)O + CCSC	3.0
CSCCCCCO + methane, C -> CCCCCSC + methanol, CO	5.5
CSCCCCCO + chlorine, ClCl -> CSCC(Cl)CCCO + hydrogen chloride, Cl	-32.2
CSCCCCCO + chlorine, ClCl -> CSCCCC(Cl)CO + hydrogen chloride, Cl	-32.2
CSCCCCCO + hydrogen peroxide, OO -> CS(=O)CCCCCO + water, O	-55.3
CSCCCCF + hydrogen peroxide, OO -> CS(=O)CCCCF + water, O	-52.7
CSCCCCF + chlorine, ClCl -> CSCC(Cl)CCF + hydrogen chloride, Cl	-31.7
CSCCCCF + methane, C -> CCCCSC + fluoromethane, CF	6.4
CSCCCCF + chlorine, ClCl -> FCCCCSCCl + hydrogen chloride, Cl	-27.5
CSCCCP(C)(C)=O + hydrogen peroxide, OO -> CS(=O)CCCP(C)(C)=O + water, O	-52.8
CSCCCP(C)(C)=O + chlorine, ClCl -> CSCCC(Cl)P(C)(C)=O + hydrogen chloride, Cl	-29.7
CSCCCP(C)(C)=O + methane, C -> CCCP(C)(C)=O + dimethyl sulfide, CSC	4.2
CSCCCP(C)(C)=O + methane, C -> CCCSC + trimethylphosphine oxide, CP(C)(C)=O	2.5
ClCCCCC1CO1 + methane, C -> ethyloxirane, CCC1CO1 + CCCCl	2.6
ClCCCCC1CO1 + water, O -> OCCCCC1CO1 + hydrogen chloride, Cl	4.8
ClCCCCC1CO1 + water, O -> OCC(O)CCCCCl	-22.0
ClCCCCC1CO1 + methane, C -> CCCC1CO1 + chloroethane, CCCl	2.7
ClCCCCCl + methane, C -> CCCCCl + chloromethane, CCl	5.1
ClCCCCCl + water, O -> OCCCCCl + hydrogen chloride, Cl	6.6
ClCCCCCl -> C=CCCCl + hydrogen chloride, Cl	15.6
ClCCCCCl + chlorine, ClCl -> ClCCC(Cl)CCl + hydrogen chloride, Cl	-30.1
FC(F)CCCCl + water, O -> OCCCC(F)F + hydrogen chloride, Cl	5.9
FC(F)CCCCl -> C=CCC(F)F + hydrogen chloride, Cl	14.9
FC(F)CCCCl + methane, C -> CCCCCl + FCF	9.3
FC(F)CCCCl + chlorine, ClCl -> FC(F)C(Cl)CCCl + hydrogen chloride, Cl	-28.0